# Vibrations (computed, gas phase, harmonic)

## O=CC[C@@H](Cc1cccs1)[C@H]1CO1, C10H12O2S

Frequencies (harmonic, cm-1): 20, 44, 58, 94, 110, 149, 161, 183, 262, 271, 335, 337, 465, 486, 525, 570, 631, 676, 698, 708, 753, 758, 833, 854, 860, 873, 900, 918, 923, 950, 977, 1045, 1067, 1094, 1100, 1105, 1149, 1158, 1181, 1203, 1217, 1243, 1267, 1293, 1303, 1323, 1372, 1392, 1404, 1421, 1453, 1466, 1480, 1496, 1534, 1576, 1780, 2932, 3015, 3053, 3061, 3067, 3110, 3116, 3123, 3202, 3206, 3222, 3256
Zero-point energy: 526 kJ/mol
Entropy at 298.15 K (vibrations below 60 cm^-1 counted as 60): 474.6 J/(mol K)
Rotational constants (GHz): 0.902, 0.575, 0.392

## O=CC[C@@H](Cc1cccs1)c1ccccc1, C14H14OS

Frequencies (harmonic, cm-1): 19, 27, 52, 68, 103, 113, 157, 164, 221, 236, 270, 332, 359, 410, 455, 504, 533, 544, 578, 625, 637, 686, 695, 707, 711, 745, 757, 784, 823, 851, 858, 869, 896, 917, 926, 941, 976, 987, 1005, 1019, 1044, 1051, 1066, 1091, 1096, 1128, 1153, 1173, 1202, 1214, 1225, 1235, 1280, 1305, 1310, 1338, 1359, 1378, 1393, 1415, 1423, 1455, 1478, 1487, 1494, 1534, 1576, 1631, 1653, 1777, 2928, 3024, 3046, 3056, 3066, 3108, 3165, 3180, 3189, 3197, 3205, 3206, 3222, 3254
Zero-point energy: 636 kJ/mol
Entropy at 298.15 K (vibrations below 60 cm^-1 counted as 60): 507.7 J/(mol K)
Rotational constants (GHz): 0.644, 0.390, 0.279